**Effects of one substituent, computed (gas phase, 298.15 K, from a machine-learned potential, ±2 kJ/mol)**

Bond dissociation enthalpy

substituent	molecule	product	bond dissociation enthalpy (kJ/mol)
H	CC(=O)NCc1ccccc1	C[C]=O + [NH]Cc1ccccc1	404.6
azido	[N-]=[N+]=NCC(=O)NCc1ccccc1	[N-]=[N+]=NC[C]=O + [NH]Cc1ccccc1	414.7
methoxycarbonyl	COC(=O)CC(=O)NCc1ccccc1	COC(=O)C[C]=O + [NH]Cc1ccccc1	420.4
nitro	O=C(C[N+](=O)[O-])NCc1ccccc1	O=[C]C[N+](=O)[O-] + [NH]Cc1ccccc1	421.7
methylsulfonyl	CS(=O)(=O)CC(=O)NCc1ccccc1	CS(=O)(=O)C[C]=O + [NH]Cc1ccccc1	434.3

substituent	molecule	product	bond dissociation enthalpy (kJ/mol)
hydroxy	C#CCC1=CC(O)C1	C#CCC1=CC(O)[CH]1 + [H]	381.3
H	C#CCC1=CCC1	C#CCC1=CC[CH]1 + [H]	382.3
2-thienyl	C#CCC1=CC(c2cccs2)C1	C#CCC1=CC(c2cccs2)[CH]1 + [H]	382.9
chloro	C#CCC1=CC(Cl)C1	C#CCC1=CC(Cl)[CH]1 + [H]	383.8
difluoromethyl	C#CCC1=CC(C(F)F)C1	C#CCC1=CC(C(F)F)[CH]1 + [H]	383.9

Deprotonation enthalpy

substituent	molecule	product	deprotonation enthalpy (kJ/mol)
bromo	C#CCCC(=O)Br	C#CC[CH-]C(=O)Br	1435.9
chloro	C#CCCC(=O)Cl	C#CC[CH-]C(=O)Cl	1453.9
hydroxymethyl	C#CCCC(=O)CO	C#CC[CH-]C(=O)CO	1478.2
fluoro	C#CCCC(=O)F	C#CC[CH-]C(=O)F	1490.2
H	C#CCCC=O	C#CC[CH-]C=O	1506.5